**Reaction thermochemistry (computed, isolated molecules, 298.15 K, ±0.7 kcal/mol)**

reaction                                                                                        ΔH (kcal/mol)
NC(=O)N1CCC(C=O)CC1=O + chlorine, ClCl → NC(=O)N1CCC(C=O)C(Cl)C1=O + hydrogen chloride, Cl      -25.5
NC(=O)N1CCC(C=O)CC1=O + hydrogen, [H][H] → NC(=O)N1CCC(CO)CC1=O                                 -18.3
NC(=O)N1CCC(C=O)CC1=O + methanol, CO → COC(O)C1CCN(C(N)=O)C(=O)C1                               -12.8
NC(=O)N1CCC(C=O)CC1=O + water, O → ammonia, N + O=CC1CCN(C(=O)O)C(=O)C1                         1.6
Cc1ccc(C)cc1 + nitric acid, O[N+](=O)[O-] → Cc1ccc(C)c([N+](=O)[O-])c1 + water, O               -29.3
Cc1ccc(C)cc1 + chlorine, ClCl → Cc1ccc(C)c(Cl)c1 + hydrogen chloride, Cl                        -30.6
Cc1ccc(C)cc1 + chlorine, ClCl → Cc1ccc(CCl)cc1 + hydrogen chloride, Cl                          -27.5
COC(=O)CC(=O)C=C[N+](=O)[O-] + methanol, CO → COC(=O)CC(O)(C=C[N+](=O)[O-])OC                   -11.2
COC(=O)CC(=O)C=C[N+](=O)[O-] + 3 hydrogen, [H][H] → COC(=O)CC(=O)C=CN + 2 water, O              -118.3
COC(=O)CC(=O)C=C[N+](=O)[O-] + bromine, BrBr → COC(=O)CC(=O)C(Br)C(Br)[N+](=O)[O-]              -22.0
COC(=O)CC(=O)C=C[N+](=O)[O-] + methylamine, CN → CN=C(C=C[N+](=O)[O-])CC(=O)OC + water, O       -3.6
CN(C)c1ccc2ccc(CO)cc2n1 + chlorine, ClCl → CN(C)c1ccc2ccc(C(O)Cl)cc2n1 + hydrogen chloride, Cl  -32.9
CN(C)c1ccc2ccc(CO)cc2n1 + methane, C → methanol, CO + Cc1ccc2ccc(N(C)C)nc2c1                    4.8
CN(C)c1ccc2ccc(CO)cc2n1 + chlorine, ClCl → CN(C)c1ccc2cc(Cl)c(CO)cc2n1 + hydrogen chloride, Cl  -29.6
CN(C)c1ccc2ccc(CO)cc2n1 + chlorine, ClCl → CN(C)c1ccc2ccc(CO)c(Cl)c2n1 + hydrogen chloride, Cl  -28.8
C#CCCC=C=CC + 1,3-butadiene, C=CC=C → C#CCCC1CC=CCC1=CC                                         -51.4
C#CCCC=C=CC + 1,3-butadiene, C=CC=C → C#CCCC=C1CC=CCC1C                                         -50.5
C#CCCC=C=CC + water, O → C#CCCC=C(O)CC                                                          -25.4
C#CCCC=C=CC + hydrogen, [H][H] → C#CCCC=CCC                                                     -39.5
CCc1ccc(C2CC2)o1 + chlorine, ClCl → CC(Cl)c1ccc(C2CC2)o1 + hydrogen chloride, Cl                -29.4
CCc1ccc(C2CC2)o1 + nitric acid, O[N+](=O)[O-] → CCc1cc([N+](=O)[O-])c(C2CC2)o1 + water, O       -30.6
CCc1ccc(C2CC2)o1 + chlorine, ClCl → ClCCc1ccc(C2CC2)o1 + hydrogen chloride, Cl                  -28.6
CCc1ccc(C2CC2)o1 + chlorine, ClCl → CCc1oc(C2CC2)cc1Cl + hydrogen chloride, Cl                  -27.4
CSC1CCN(C2CC2)C1 + chlorine, ClCl → CSC1CN(C2CC2)CC1Cl + hydrogen chloride, Cl                  -29.9
CSC1CCN(C2CC2)C1 + hydrogen, [H][H] → CCCN1CCC(SC)C1                                            -34.9
CSC1CCN(C2CC2)C1 + hydrogen peroxide, OO → CS(=O)C1CCN(C2CC2)C1 + water, O                      -53.2
CSC1CCN(C2CC2)C1 + hydrogen, [H][H] → CSC1CCN(C(C)C)C1                                          -37.1